**Geometry and vibrations of CC[C@@H]1CCN[C@@]2(SC)CCCO[C@H]12, C11H21NOS (calculated, gas phase, Å, at the energy minimum)**

Harmonic vibrations (cm^-1): 70, 77, 108, 127, 150, 178, 186, 203, 241, 257, 282, 298, 313, 329, 370, 396, 422, 456, 482, 513, 556, 582, 607, 689, 738, 766, 770, 832, 864, 868, 887, 901, 934, 950, 973, 985, 1002, 1020, 1028, 1048, 1073, 1097, 1103, 1116, 1136, 1150, 1165, 1178, 1210, 1231, 1246, 1270, 1296, 1302, 1311, 1332, 1343, 1357, 1359, 1374, 1379, 1388, 1390, 1398, 1415, 1416, 1426, 1473, 1474, 1480, 1490, 1491, 1494, 1501, 1503, 1509, 1510, 1514, 2902, 2972, 3002, 3009, 3022, 3031, 3042, 3049, 3054, 3060, 3073, 3091, 3096, 3102, 3103, 3111, 3113, 3115, 3131, 3146, 3492
Zero-point energy: 197.4 kcal/mol
Entropy at 298.15 K (vibrations below 60 cm^-1 counted as 60): 488.5 J/(mol K)
Rotational constants (GHz): 0.811, 0.561, 0.468

35
C11H21NOS
C -0.30 -0.94 3.67
C -0.25 -0.21 2.33
C -0.14 -1.20 1.17
C 1.29 -1.71 0.94
C 2.16 -0.68 0.23
N 1.60 -0.20 -1.04
C 0.25 0.31 -0.92
S 0.28 1.91 -0.02
C 1.32 2.86 -1.15
C -0.36 0.49 -2.31
C -1.83 0.90 -2.21
C -2.59 -0.06 -1.32
O -1.98 -0.22 -0.04
C -0.66 -0.69 -0.18
H -1.17 -1.59 3.73
H -0.35 -0.23 4.50
H 0.59 -1.56 3.83
H 0.58 0.49 2.32
H -1.16 0.38 2.21
H -0.78 -2.05 1.41
H 1.74 -1.98 1.90
H 1.26 -2.62 0.34
H 3.15 -1.09 0.02
H 2.31 0.20 0.86
H 1.61 -0.96 -1.72
H 2.17 2.25 -1.46
H 0.77 3.22 -2.01
H 1.68 3.72 -0.58
H -0.28 -0.47 -2.83
H 0.22 1.22 -2.89
H -1.90 1.90 -1.80
H -2.29 0.90 -3.20
H -3.60 0.29 -1.13
H -2.66 -1.05 -1.80
H -0.67 -1.57 -0.85